Distorted molecules, calculated positions (Å), displacements from the relaxed shape (Å), forces (eV/Å, ±0.009) and work on the way back, half of force times distance (eV). Atoms in the order of the SMILES, hydrogens last

O=C[C@@H](O)[C@@H](O)CC(F)(F)F:

{"atoms": ["O", "C", "C", "O", "C", "O", "C", "C", "F", "F", "F", "H", "H", "H", "H", "H", "H", "H"],
 "positions": [[1.099, -0.102, -3.305], [1.398, 0.186, -2.17], [0.35, 0.7, -1.208], [-0.895, 0.76, -1.837], [0.283, -0.197, 0.028], [1.578, -0.145, 0.598], [-0.801, 0.309, 0.969], [-1.118, -0.661, 2.071], [-2.034, -0.175, 2.91], [-1.628, -1.939, 1.551], [-0.028, -0.957, 2.811], [2.421, 0.084, -1.792], [0.67, 1.696, -0.876], [-0.748, 0.459, -2.745], [0.036, -1.213, -0.298], [1.576, -0.641, 1.42], [-0.485, 1.248, 1.423], [-1.718, 0.474, 0.408]],
 "displacements": [[0.0, 0.0, 0.0], [0.0, 0.0, 0.0], [0.0, 0.0, 0.0], [0.0, 0.0, 0.0], [0.0, 0.0, 0.0], [0.0, 0.0, 0.0], [0.0, 0.0, 0.0], [0.0, 0.0, 0.0], [0.0, 0.0, 0.0], [-0.047, -0.116, -0.047], [0.0, 0.0, 0.0], [0.0, 0.0, 0.0], [0.0, 0.0, 0.0], [0.0, 0.0, 0.0], [0.0, 0.0, 0.0], [0.0, 0.0, 0.0], [0.0, 0.0, 0.0], [0.0, 0.0, 0.0]],
 "forces": [[-0.005, 0.005, 0.007], [0.009, -0.009, -0.009], [-0.007, 0.0, -0.008], [-0.007, 0.01, 0.023], [0.02, -0.06, -0.065], [-0.022, 0.012, 0.043], [-0.125, -0.372, -0.179], [-0.776, -1.87, -0.293], [0.218, -0.506, -0.446], [1.229, 3.021, 1.247], [-0.52, -0.225, -0.384], [0.008, 0.002, 0.004], [0.003, 0.015, -0.001], [0.0, -0.006, -0.009], [-0.008, 0.028, 0.029], [0.017, -0.006, -0.028], [-0.021, -0.043, 0.083], [-0.011, 0.004, -0.013]],
 "work": [[0.0], [0.0], [0.0], [0.0], [0.0], [0.0], [0.0], [0.0], [0.0], [0.233], [0.0], [0.0], [0.0], [0.0], [0.0], [0.0], [0.0], [0.0]]}

Sum of the work: 0.233 eV. Energy above the relaxed shape: 0.267 eV

CP(C)[C@@H]1N[C@@H]1CC(=O)O:

{"atoms": ["C", "P", "C", "C", "N", "C", "C", "C", "O", "O", "H", "H", "H", "H", "H", "H", "H", "H", "H", "H", "H", "H"],
 "positions": [[0.228, 1.972, 0.945], [0.505, 1.062, -0.405], [2.569, 1.469, -0.521], [0.963, -0.251, 0.455], [1.04, -1.688, -0.245], [0.0, -1.513, 0.106], [-1.23, -1.623, -0.962], [-2.363, -0.991, -0.559], [-2.544, -0.197, 0.688], [-3.575, -0.841, -1.475], [0.676, 1.927, 1.825], [-0.971, 1.753, 1.22], [0.005, 3.175, 0.642], [2.777, 1.571, 0.574], [2.463, 2.491, -0.83], [2.978, 0.934, -1.099], [1.086, -0.447, 1.384], [1.822, -2.191, 0.207], [-0.304, -2.36, 0.991], [-0.73, -1.101, -1.775], [-1.543, -2.645, -1.353], [-4.15, -0.484, -0.723]],
 "displacements": [[0.157, -0.067, -0.135], [-0.151, -0.03, -0.026], [0.131, -0.064, -0.17], [0.169, 0.294, 0.034], [-0.209, -0.041, 0.214], [0.112, 0.157, 0.019], [-0.021, -0.091, -0.035], [0.046, -0.182, -0.174], [-0.059, 0.074, -0.002], [-0.147, -0.028, -0.209], [-0.046, 0.03, -0.119], [-0.034, 0.041, -0.111], [-0.035, 0.075, -0.192], [-0.089, 0.14, -0.075], [-0.1, -0.071, -0.145], [0.004, 0.053, -0.061], [-0.095, 0.097, -0.052], [-0.026, 0.081, 0.14], [0.006, 0.002, 0.096], [0.116, -0.132, 0.011], [-0.015, -0.139, -0.052], [-0.008, -0.177, 0.132]],
 "forces": [[-8.209, 6.524, -0.185], [3.764, 1.469, -5.717], [-8.768, 8.831, 8.699], [-2.841, -7.138, -4.297], [25.013, -1.156, -8.375], [-23.442, -1.753, 10.32], [3.915, -1.682, -0.848], [-7.78, 8.217, 5.835], [1.161, -5.057, -7.298], [2.824, -0.492, 4.331], [2.591, -0.314, 3.586], [2.844, 0.183, -0.557], [1.071, -3.038, 0.788], [0.427, -0.868, -1.133], [0.713, 0.65, -0.648], [5.887, -7.569, -7.431], [1.242, -0.248, 6.167], [-1.297, 0.135, -0.554], [-0.23, 2.607, -1.076], [-0.582, 0.175, -0.724], [0.996, 0.848, 0.714], [0.699, -0.323, -1.597]],
 "work": [[0.85], [0.232], [1.596], [1.362], [3.486], [1.352], [-0.05], [1.434], [0.214], [0.653], [0.278], [0.014], [0.208], [0.037], [0.012], [-0.038], [0.231], [0.016], [0.05], [0.049], [0.085], [0.08]]}

Sum of the work: 12.153 eV. Energy above the relaxed shape: 11.815 eV

O=[N+]([O-])c1ccc(/C(CCCl)=N\O)cc1:

{"atoms": ["O", "N", "O", "C", "C", "C", "C", "C", "C", "C", "Cl", "N", "O", "C", "C", "H", "H", "H", "H", "H", "H", "H", "H", "H"],
 "positions": [[1.911, 4.201, 0.646], [1.174, 3.586, 1.573], [0.88, 3.785, 2.573], [0.502, 2.363, 0.784], [0.926, 1.946, -0.543], [0.355, 0.723, -1.174], [-0.316, 0.03, -0.019], [-0.978, -1.267, -0.662], [-0.698, -2.598, -0.07], [0.716, -2.796, 0.161], [1.605, -2.817, -1.575], [-1.684, -1.541, -1.661], [-2.061, -0.126, -2.426], [-0.618, 0.409, 1.236], [-0.284, 1.524, 1.659], [1.472, 2.614, -1.174], [0.681, 0.653, -1.927], [-1.072, -3.417, -0.537], [-0.94, -2.532, 1.033], [1.329, -1.863, 0.476], [1.146, -3.735, 0.588], [-2.478, -0.473, -2.919], [-1.421, -0.374, 1.848], [-0.569, 1.921, 2.603]],
 "displacements": [[0.069, -0.042, 0.031], [0.014, 0.028, 0.213], [-0.026, -0.047, 0.048], [-0.101, 0.052, -0.035], [0.037, -0.02, -0.049], [-0.004, -0.066, -0.174], [0.124, 0.057, 0.178], [-0.01, 0.045, 0.057], [-0.111, -0.015, -0.05], [-0.202, -0.033, 0.08], [-0.063, 0.008, -0.037], [0.036, -0.106, 0.085], [-0.032, 0.074, -0.1], [0.084, 0.065, 0.115], [-0.097, -0.001, 0.019], [-0.038, 0.001, -0.083], [0.116, 0.159, 0.091], [-0.035, 0.003, 0.013], [0.042, 0.042, 0.032], [-0.056, 0.073, -0.132], [-0.02, -0.041, 0.007], [0.126, -0.015, 0.131], [-0.095, -0.091, 0.103], [-0.184, 0.084, -0.05]],
 "forces": [[-1.187, -0.393, 3.786], [3.831, -4.002, -20.462], [-3.195, 3.931, 14.927], [1.044, -1.295, 0.356], [-2.382, -0.493, 0.915], [-6.529, 5.67, 25.698], [-0.588, -3.491, -9.066], [0.82, -0.133, 1.811], [1.453, 1.963, 4.644], [5.388, 1.02, -1.766], [-0.532, -0.273, 0.745], [-1.273, 4.114, -2.485], [16.406, 10.379, 20.011], [-5.498, -9.699, -0.33], [3.632, 9.327, 1.681], [0.507, 0.358, 0.131], [6.678, -3.628, -18.734], [-1.71, -2.03, -1.312], [-0.977, -0.348, -0.834], [-1.502, -1.699, 0.317], [-0.984, 0.898, -0.092], [-15.952, -12.763, -18.972], [2.571, 2.368, -1.632], [-0.019, 0.22, 0.661]],
 "work": [[-0.026], [2.208], [-0.307], [0.093], [0.062], [2.41], [0.943], [-0.045], [0.211], [0.632], [-0.002], [0.347], [0.879], [0.565], [0.165], [0.015], [0.753], [-0.018], [0.041], [0.041], [0.009], [2.152], [0.314], [0.006]]}

Sum of the work: 11.446 eV. Energy above the relaxed shape: 10.798 eV